Reaction thermochemistry (computed, gas phase, 298.15 K, ±0.5 kcal/mol)

reaction	type	heat of reaction (kcal/mol)	ΔG (kcal/mol)
O=C(Cc1ccncc1)OP(=O)(O)O + chlorine, ClCl = O=C(Cc1ccnc(Cl)c1)OP(=O)(O)O + hydrogen chloride, Cl	chlorination of the aromatic ring	-29.9	-29.3
O=CCC(=O)OP(=O)(O)O + hydrogen cyanide, C#N = N#CC(O)CC(=O)OP(=O)(O)O	addition of hydrogen cyanide to the carbonyl group	-14.2	-3.5
C=C(C)CC(=O)S + methane, C = C=CCC(=O)S + ethane, CC	exchange of groups with methane	6.6	5.5
CC#CCC(=O)S + methane, C = propyne, C#CC + CCC(=O)S	exchange of groups with methane	4.2	3.7
CC(=O)CCC(=O)S + chlorine, ClCl = O=C(S)CCC(=O)CCl + hydrogen chloride, Cl	chlorination of a saturated carbon	-25.2	-24.4
CC(C)(C)CC(=O)S + methane, C = isobutane, CC(C)C + CCC(=O)S	exchange of groups with methane	4.2	1.8
CC(C)CC(=O)S + methane, C = ethane, CC + CCCC(=O)S	exchange of groups with methane	4.4	3.4
CN(C)CC(=O)S + methane, C = CC(=O)S + trimethylamine, CN(C)C	exchange of groups with methane	3.9	1.6
COCC(=O)S + chlorine, ClCl = O=C(S)COCCl + hydrogen chloride, Cl	chlorination of a saturated carbon	-30.6	-30.1
COc1ccc(CC(=O)S)cc1 + nitric acid, O[N+](=O)[O-] = COc1ccc(CC(=O)S)c([N+](=O)[O-])c1 + water, O	nitration of the aromatic ring with nitric acid	-28.6	-26.6
CS(=O)(=O)CC(=O)S + chlorine, ClCl = O=C(S)CS(=O)(=O)CCl + hydrogen chloride, Cl	chlorination of a saturated carbon	-22.9	-22.0
CSCC(=O)S + chlorine, ClCl = O=C(S)CSCCl + hydrogen chloride, Cl	chlorination of a saturated carbon	-26.9	-26.1